## Computed electron affinities of radicals (gas phase, 298.15 K, ±0.5 kcal/mol)

radical	anion	electron affinity (kcal/mol)
[C-]#[N+]CC[O]	[C-]#[N+]CC[O-]	58.0
[NH]c1nc(C(=O)O)cs1	[NH-]c1nc(C(=O)O)cs1	65.5
Nc1nc(C([O])=O)cs1	Nc1nc(C(=O)[O-])cs1	81.4